# Enthalpies of isomers, computed (isolated molecules, 298.15 K, ±0.4 kcal/mol)

## C20H19NO

isomer,ΔH relative to the lowest isomer listed (kcal/mol)
Cc1ccc2ccc(C[C@@H](O)/C=C/c3ccccn3)cc2c1,0.0
Cc1ccc2ccc(C[C@@H](O)/C=C\c3ccccn3)cc2c1,0.7

## C6H6BNO4

isomer,ΔH relative to the lowest isomer listed (kcal/mol)
O=C(O)c1ncccc1B(O)O,0.0
C#C[C@@H]1C(=O)NC(=O)[C@H]1B(O)O,34.1
O=[N+]([O-])c1cccc(B(O)O)c1,76.9